# Electron affinities of radicals (computed, gas phase, 298.15 K, machine-learned potential, ±1.9 kJ/mol)

radical,anion,electron affinity (kJ/mol)
[NH]CCCCCC=O,[NH-]CCCCCC=O,94
[NH]CCCCCCN,[NH-]CCCCCCN,115
NCCCC[CH]C=O,NCCCC[CH-]C=O,181